# Electron affinities of radicals, computed (gas phase, 298.15 K, ±0.5 kcal/mol)

radical,anion,electron affinity (kcal/mol)
[NH]c1ccc(C(N)CC2CC2)cc1,[NH-]c1ccc(C(N)CC2CC2)cc1,38.9
[NH]C(CC1CC1)c1ccc(N)cc1,[NH-]C(CC1CC1)c1ccc(N)cc1,25.2
[NH]c1ccc(C(N)CC2CCC2)cc1,[NH-]c1ccc(C(N)CC2CCC2)cc1,39.5
[NH]C(CC1CCC1)c1ccc(N)cc1,[NH-]C(CC1CCC1)c1ccc(N)cc1,25.7
[NH]c1ccc(CC(N)c2ccccc2)cc1,[NH-]c1ccc(CC(N)c2ccccc2)cc1,40.5
[NH]C(Cc1ccc(N)cc1)c1ccccc1,[NH-]C(Cc1ccc(N)cc1)c1ccccc1,29.2
[NH]c1ccc(CC(N)c2ccco2)cc1,[NH-]c1ccc(CC(N)c2ccco2)cc1,40.1
[NH]C(Cc1ccc(N)cc1)c1ccco1,[NH-]C(Cc1ccc(N)cc1)c1ccco1,29.9
[C]#CC(O)CC=O,[C-]#CC(O)CC=O,81.6
C#CC([O])CC=O,C#CC([O-])CC=O,63.0
C#CC(O)[CH]C=O,C#CC(O)[CH-]C=O,57.3
[C]#CC(O)CCC#N,[C-]#CC(O)CCC#N,85.7
C#CC([O])CCC#N,C#CC([O-])CCC#N,66.1
C#CC(O)C[CH]C#N,C#CC(O)C[CH-]C#N,46.6
[C]#CC(O)Cc1ccc(C(F)(F)F)cc1,[C-]#CC(O)Cc1ccc(C(F)(F)F)cc1,83.2
C#CC([O])Cc1ccc(C(F)(F)F)cc1,C#CC([O-])Cc1ccc(C(F)(F)F)cc1,64.8
[C]#CCC(O)CC#C,[C-]#CCC(O)CC#C,76.6
C#CCC([O])CC#C,C#CCC([O-])CC#C,56.5
[C]#CCC(O)CC#N,[C-]#CCC(O)CC#N,84.4
C#CCC([O])CC#N,C#CCC([O-])CC#N,65.9
C#CCC(O)[CH]C#N,C#CCC(O)[CH-]C#N,46.5
[C]#CCC(O)CC(=O)O,[C-]#CCC(O)CC(=O)O,85.5
C#CCC(O)[CH]C(=O)O,C#CCC(O)[CH-]C(=O)O,52.3
C#CCC(O)CC([O])=O,C#CCC(O)CC(=O)[O-],91.9
[C]#CCC(O)CC(C)(C)C,[C-]#CCC(O)CC(C)(C)C,76.0
C#CCC([O])CC(C)(C)C,C#CCC([O-])CC(C)(C)C,54.4
[C]#CCC(O)CC(F)(F)F,[C-]#CCC(O)CC(F)(F)F,81.1
C#CCC([O])CC(F)(F)F,C#CCC([O-])CC(F)(F)F,61.9